# Bonds broken and formed (calculated, gas phase, 298.15 K, bond dissociation enthalpies in kJ/mol, ±2 kJ/mol)

CC(C)(C)C1CN([N+](=O)[O-])CCO1 + N -> CC(C)(C)N + O=[N+]([O-])N1CCOCC1
Broken: C-C in CC(C)(C)C1CN([N+](=O)[O-])CCO1 359.7, N-H in N 448.6
Formed: C-N in CC(C)(C)N 359.0, C-H in O=[N+]([O-])N1CCOCC1 408.0
ΔH = 808.3 - 767.0 = 41.3 kJ/mol